# Calculated proton affinities (isolated molecules, 298.15 K, ±0.6 kcal/mol)

## CSC1CC(C(C)=O)CCC1=O

{"ion_formed": "CSC1CC(C(C)=O)CCC1=[OH+]", "atom": "O", "proton_affinity_kcal_per_mol": 209.0}
{"ion_formed": "C[SH+]C1CC(C(C)=O)CCC1=O", "atom": "S", "proton_affinity_kcal_per_mol": 204.1}
{"ion_formed": "CSC1CC(C(C)=[OH+])CCC1=O", "atom": "O", "proton_affinity_kcal_per_mol": 196.6}

## COC(=O)C(CSC)C(=O)NCC(F)(F)F

{"ion_formed": "COC(=O)C(CSC)C(=[OH+])NCC(F)(F)F", "atom": "O", "proton_affinity_kcal_per_mol": 217.7}

## CC(=O)NC1CCCC(C#N)O1

{"ion_formed": "CC(=[OH+])NC1CCCC(C#N)O1", "atom": "O", "proton_affinity_kcal_per_mol": 213.1}
{"ion_formed": "CC(=O)NC1CCCC(C#[NH+])O1", "atom": "N", "proton_affinity_kcal_per_mol": 192.1}

## CS(=O)(=O)CCc1cccc(F)c1

{"ion_formed": "CS(=O)(=[OH+])CCc1cccc(F)c1", "atom": "O", "proton_affinity_kcal_per_mol": 199.7}

## C=Cc1ccc(SC)nc1

{"ion_formed": "C=Cc1ccc(SC)[nH+]c1", "atom": "N", "proton_affinity_kcal_per_mol": 225.2}
{"ion_formed": "C=Cc1ccc([SH+]C)nc1", "atom": "S", "proton_affinity_kcal_per_mol": 200.7}

## CP(C)c1ccc(SC2CCC3CCCSC3N2)s1

{"ion_formed": "CP(C)c1ccc(SC2CCC3CCCSC3[NH2+]2)s1", "atom": "N", "proton_affinity_kcal_per_mol": 231.2}
{"ion_formed": "C[PH+](C)c1ccc(SC2CCC3CCCSC3N2)s1", "atom": "P", "proton_affinity_kcal_per_mol": 230.9}
{"ion_formed": "CP(C)c1ccc(SC2CCC3CCC[SH+]C3N2)s1", "atom": "S", "proton_affinity_kcal_per_mol": 206.7}